Computed bonds broken and formed (gas phase, 298.15 K, bond dissociation enthalpies in kcal/mol, machine-learned potential, ±0.5 kcal/mol):

CC(=O)C1COC1=O + hydrogen sulfide, S -> CC(=O)S + O=C1CCO1: ΔH -0.6 kcal/mol
  broken: C-C in CC(=O)C1COC1=O 83.0, S-H in hydrogen sulfide, S 90.9
  formed: C-S in CC(=O)S 74.1, C-H in O=C1CCO1 100.4

CCc1ccc2cc(C=O)oc2c1 + hydrogen peroxide, OO -> methanol, CO + O=Cc1cc2ccc(CO)cc2o1: ΔH -45.3 kcal/mol
  broken: C-C in CCc1ccc2cc(C=O)oc2c1 76.3, O-O in hydrogen peroxide, OO 50.1
  formed: C-O in methanol, CO 91.8, C-O in O=Cc1cc2ccc(CO)cc2o1 79.9